Calculated enthalpies of isomers (isolated molecules, 298.15 K, machine-learned potential, ±1.1 kJ/mol)

**C8H13NO3**

isomer,relative enthalpy (kJ/mol)
COCCC(=O)/N=C\CC(C)=O,0
COCCC(=O)/N=C/CC(C)=O,7

**C12H17BF3N3O5**

isomer,relative enthalpy (kJ/mol)
CC(C)(CC(F)(F)F)[C@H]1CCO[C@]1(OC(=O)c1ncn[nH]1)B(O)O,0
CC(C)(CC(F)(F)F)[C@H]1CCO[C@@]1(OC(=O)c1ncn[nH]1)B(O)O,12

**C7H12O2S**

isomer,relative enthalpy (kJ/mol)
C1OC[C@H]2CCSC[C@@H]2O1,0
C1OC[C@H]2CCSC[C@H]2O1,24

**C3H6BrClO**

isomer,relative enthalpy (kJ/mol)
O[C@H](Br)CCCl,0
OC[C@H](Cl)CBr,10
OC[C@H](Br)CCl,11
OCC[C@H](Cl)Br,27
CO[C@H](Cl)CBr,43
ClCCOCBr,53